Calculated positions (Å), relaxed positions (Å), forces (kJ/mol/Å, ±0.9) and work on the way back, half of force times distance (kJ/mol), distorted molecules. Atoms in the order of the SMILES, hydrogens last

# O/C(=C/c1ccc(Cl)cc1)CCF

atom x y z x0 y0 z0 Fx Fy Fz work
O1 -2.940 0.110 -1.376 -2.937 0.033 -1.424 311.1 2.2 -238.7 6.1
C2 -1.664 -0.109 -0.726 -1.752 -0.085 -0.749 -542.7 93.7 166.3 23.1
C3 -0.531 0.022 -1.304 -0.564 -0.022 -1.365 -61.8 -67.2 -542.5 19.0
C4 0.721 -0.250 -0.739 0.759 -0.112 -0.727 -182.6 460.6 261.8 29.9
C5 1.053 0.546 0.354 1.084 0.597 0.434 133.7 202.6 441.1 24.9
C6 2.387 0.452 1.010 2.346 0.490 1.007 -691.4 537.4 290.7 23.9
C7 3.230 -0.272 0.403 3.300 -0.319 0.409 454.7 -516.9 -367.3 27.0
Cl8 4.786 -0.466 1.052 4.874 -0.454 1.118 149.6 -3.6 68.9 8.8
C9 2.988 -1.079 -0.742 3.015 -1.014 -0.760 -398.4 251.4 -101.8 3.7
C10 1.636 -0.862 -1.411 1.751 -0.902 -1.319 910.9 114.0 714.0 82.9
C11 -1.962 -0.332 0.713 -2.012 -0.344 0.698 307.6 -26.7 122.8 -8.5
C12 -2.502 0.879 1.478 -2.680 0.819 1.402 -632.1 -371.5 -88.0 70.7
F13 -1.874 1.981 1.579 -1.813 1.906 1.452 316.9 352.0 -56.1 0.0
H14 -2.638 0.277 -2.356 -2.754 0.243 -2.343 -125.2 -37.0 253.9 9.5
H15 -0.663 0.042 -2.486 -0.566 0.070 -2.447 76.1 21.4 222.9 8.3
H16 0.351 1.342 0.949 0.352 1.253 0.881 131.0 -224.9 -202.0 16.9
H17 2.611 1.115 1.981 2.592 1.040 1.903 -44.7 -168.5 -241.0 16.1
H18 3.712 -1.689 -1.227 3.773 -1.634 -1.216 47.0 -21.0 3.7 0.9
H19 1.511 -1.476 -2.069 1.523 -1.448 -2.225 -183.6 -592.0 -765.7 50.3
H20 -2.630 -1.174 0.766 -2.696 -1.194 0.763 -74.0 3.7 27.9 2.4
H21 -1.012 -0.706 1.204 -1.091 -0.612 1.210 -87.4 37.8 -47.3 5.1
H22 -2.827 0.651 2.512 -2.931 0.556 2.427 18.4 -71.2 -52.7 4.7
H23 -3.516 1.034 0.869 -3.574 1.139 0.872 167.0 23.2 129.1 -3.4

Sum of the work: 422.6 kJ/mol. Energy above the relaxed shape: 424.2 kJ/mol

# C=C[C@@H](S)O/C=C/CN

atom x y z x0 y0 z0 Fx Fy Fz work
C1 -0.425 2.546 2.567 -0.416 2.590 2.602 83.0 601.2 280.0 18.5
C2 -0.583 1.320 2.670 -0.558 1.269 2.654 -50.7 -751.6 -9.7 18.6
C3 -0.620 0.363 1.479 -0.629 0.380 1.452 -47.4 95.1 -6.3 1.1
S4 -2.250 -0.465 1.502 -2.258 -0.448 1.509 10.9 4.4 23.0 0.1
O5 -0.459 1.157 0.330 -0.446 1.152 0.293 32.9 -70.8 -121.5 2.6
C6 -0.120 0.489 -0.834 -0.100 0.499 -0.848 45.4 -65.4 -50.5 0.5
C7 0.156 -0.846 -1.040 0.133 -0.802 -1.031 -88.8 312.2 1.5 7.9
C8 0.532 -1.336 -2.389 0.544 -1.329 -2.369 68.3 -10.2 66.8 1.0
N9 1.872 -1.940 -2.275 1.854 -1.975 -2.264 -184.3 -90.0 22.2 3.4
H10 -0.327 3.165 3.499 -0.371 3.170 3.510 -22.4 -60.7 -96.5 -0.2
H11 -0.328 3.073 1.689 -0.342 3.108 1.658 12.0 76.6 -181.3 4.1
H12 -0.645 0.729 3.585 -0.638 0.753 3.602 -3.7 60.7 10.7 0.8
H13 0.174 -0.377 1.503 0.141 -0.389 1.513 6.7 -11.9 30.0 0.1
H14 -1.966 -1.379 0.576 -1.991 -1.382 0.589 1.2 -10.9 -10.2 -0.1
H15 -0.036 1.215 -1.677 -0.024 1.202 -1.666 -13.6 -66.0 81.6 0.8
H16 0.083 -1.540 -0.255 0.080 -1.523 -0.227 2.4 -82.2 77.3 0.4
H17 0.488 -0.512 -3.093 0.509 -0.514 -3.101 -11.6 15.4 -28.8 0.0
H18 -0.177 -2.106 -2.688 -0.164 -2.089 -2.702 12.6 -9.1 -19.9 0.1
H19 2.563 -1.288 -2.053 2.556 -1.289 -2.023 96.9 123.7 36.2 0.1
H20 2.101 -2.361 -3.134 2.123 -2.380 -3.151 50.1 -60.3 -104.9 2.0

Sum of the work: 61.9 kJ/mol. Energy above the relaxed shape: 60.1 kJ/mol

# CS[C@@H]1C[C@H]1[S@](C)=O

atom x y z x0 y0 z0 Fx Fy Fz work
C1 -0.021 3.174 -0.190 0.011 3.132 -0.040 295.4 29.4 755.2 60.7
S2 1.177 1.736 0.186 1.069 1.689 0.176 -293.5 -95.6 -82.6 18.5
C3 -0.281 0.463 0.032 -0.151 0.420 -0.016 934.1 186.0 231.1 51.2
C4 -1.092 0.173 1.000 -1.115 0.106 1.098 -538.3 -285.4 647.5 47.5
C5 -0.061 -0.936 0.960 0.025 -0.819 0.808 19.3 112.0 -213.9 23.6
S6 -0.292 -2.441 0.022 -0.381 -2.384 0.041 -613.1 127.7 188.2 32.7
C7 1.156 -2.444 -0.779 1.137 -2.524 -0.906 -105.3 -216.6 -542.3 44.1
O8 -1.555 -2.064 -0.864 -1.463 -2.098 -0.933 311.5 -98.6 95.9 12.7
H9 -0.583 3.004 -1.025 -0.449 3.128 -1.026 -87.0 27.7 -234.0 -4.0
H10 0.796 4.034 0.083 0.645 4.011 0.053 -262.5 -134.8 -154.2 23.7
H11 -0.719 3.068 0.851 -0.756 3.159 0.729 147.4 71.6 -298.0 18.7
H12 -0.531 0.327 -0.850 -0.536 0.259 -1.016 -190.7 -121.4 -790.3 70.2
H13 -2.111 -0.181 0.826 -2.098 -0.221 0.788 26.4 -1.2 -59.4 1.3
H14 -1.147 0.743 1.873 -1.053 0.691 2.003 32.7 86.1 141.2 8.5
H15 0.901 -1.047 1.434 0.846 -0.872 1.512 -9.1 86.9 68.8 10.5
H16 1.122 -1.686 -1.525 1.226 -1.652 -1.550 58.2 102.8 -37.6 5.2
H17 2.022 -2.594 -0.284 1.982 -2.592 -0.221 246.9 6.5 205.2 1.5
H18 1.045 -3.404 -1.420 1.062 -3.431 -1.499 27.7 116.9 79.6 -4.5

Sum of the work: 422.3 kJ/mol. Energy above the relaxed shape: 418.7 kJ/mol